Calculated conformers (isolated molecules, atoms numbered as in the SMILES, hydrogens last, ±0.1 kcal/mol)

C#C[C@H]1C[C@@H](OC)OC1=O:

conformer	shape	relative energy (kcal/mol)
1	C4-C5-O6-C7 -180°	0.00
2	C4-C5-O6-C7 -176°	0.33
3	C4-C5-O6-C7 59°	2.37
4	C4-C5-O6-C7 58°	2.73
5	C4-C5-O6-C7 -83°	3.67

C#C[C@H]1C[C@@H](S(C)(=O)=O)OC1=O:

conformer	shape	relative energy (kcal/mol)
1	C4-C5-S6-C7 170°	0.00
2	C4-C5-S6-C7 173°	0.62
3	C4-C5-S6-C7 72°	1.60
4	C4-C5-S6-C7 -64°	4.52